Bonds broken and formed, computed (gas phase, 298.15 K, bond dissociation enthalpies in kJ/mol, from a machine-learned potential, ±3 kJ/mol)

NNc1cc([N+](=O)[O-])nc(C(=O)Nc2ccccc2)n1 + OO (hydrogen peroxide) -> NNc1cc([N+](=O)[O-])nc(C(=O)O)n1 + ONc1ccccc1; broken C-N in NNc1cc([N+](=O)[O-])nc(C(=O)Nc2ccccc2)n1 376.7, O-O in OO (hydrogen peroxide) 209.5; formed C-O in NNc1cc([N+](=O)[O-])nc(C(=O)O)n1 463.2, N-O in ONc1ccccc1 208.9; ΔH 586.2 - 672.1 = -85.9 kJ/mol

C#CC(=O)C1CC1 + Cl (hydrogen chloride) -> C#CC(=O)Cl + C1CC1 (cyclopropane); broken C-C in C#CC(=O)C1CC1 399.0, Cl-H in Cl (hydrogen chloride) 431.1; formed C-Cl in C#CC(=O)Cl 333.0, C-H in C1CC1 (cyclopropane) 454.7; ΔH 830.1 - 787.7 = 42.4 kJ/mol

C=CCOCC=Cc1ccc(F)cc1 + O (water) -> OOCC=Cc1ccc(F)cc1 + C=CC (propene); broken O-C in C=CCOCC=Cc1ccc(F)cc1 296.5, O-H in O (water) 496.4; formed O-O in OOCC=Cc1ccc(F)cc1 187.8, C-H in C=CC (propene) 365.6; ΔH 792.9 - 553.4 = 239.5 kJ/mol